Calculated bond dissociation enthalpies of C1CC2CSCOC2C1 (isolated molecules, 298.15 K, ±0.02 eV)

{"bond": "C-H", "radicals_formed": "[CH]1CCC2CSCOC12 + [H] (hydrogen atom)", "bond_dissociation_enthalpy_ev": 4.311}
{"bond": "C-H", "radicals_formed": "[CH]1CCC2OCSCC12 + [H] (hydrogen atom)", "bond_dissociation_enthalpy_ev": 4.226}
{"bond": "C-H", "radicals_formed": "[CH]1CC2CSCOC2C1 + [H] (hydrogen atom)", "bond_dissociation_enthalpy_ev": 4.199}
{"bond": "C-H", "radicals_formed": "C1C[C]2OCSCC2C1 + [H] (hydrogen atom)", "bond_dissociation_enthalpy_ev": 4.118}
{"bond": "C-H", "radicals_formed": "C1C[C]2CSCOC2C1 + [H] (hydrogen atom)", "bond_dissociation_enthalpy_ev": 4.104}
{"bond": "C-H", "radicals_formed": "[CH]1SCOC2CCCC12 + [H] (hydrogen atom)", "bond_dissociation_enthalpy_ev": 4.037}
{"bond": "C-H", "radicals_formed": "[CH]1OC2CCCC2CS1 + [H] (hydrogen atom)", "bond_dissociation_enthalpy_ev": 4.016}